Calculated conformers (isolated molecules, atoms numbered as in the SMILES, hydrogens last, machine-learned potential, ±0.4 kJ/mol)

N[C@]1(OC(F)(F)F)CCOC1:

| conformer | shape | relative energy (kJ/mol) |
| --- | --- | --- |
| 1 | H12-N1-C2-O3 65°; N1-C2-O3-C4 -80°; C2-O3-C4-F5 162° | 0.0 |
| 2 | H12-N1-C2-O3 -55°; N1-C2-O3-C4 -78°; C2-O3-C4-F5 158° | 0.4 |
| 3 | H12-N1-C2-O3 -68°; N1-C2-O3-C4 80°; C2-O3-C4-F5 -156° | 2.7 |
| 4 | H12-N1-C2-O3 -61°; N1-C2-O3-C4 -154°; C2-O3-C4-F5 -49° | 5.6 |
| 5 | H12-N1-C2-O3 57°; N1-C2-O3-C4 155°; C2-O3-C4-F5 -74° | 9.2 |

19
N[C@]1(OC(F)(F)F)CCOC1 conformer 1, 0.0 kJ/mol
N -1.278 -0.314 -1.001
C -0.188 -0.342 -0.089
O -0.584 -0.718 1.276
C -1.130 0.197 2.075
F -1.754 -0.423 3.064
F -2.024 0.987 1.453
F -0.227 1.021 2.623
C 0.624 0.942 -0.185
C 1.444 0.655 -1.432
O 1.754 -0.738 -1.370
C 0.833 -1.396 -0.516
H -1.950 0.403 -0.773
H -1.747 -1.207 -1.051
H 1.272 1.033 0.683
H 0.002 1.830 -0.270
H 0.870 0.866 -2.335
H 2.381 1.207 -1.460
H 0.352 -2.215 -1.052
H 1.350 -1.788 0.359

19
N[C@]1(OC(F)(F)F)CCOC1 conformer 2, 0.4 kJ/mol
N 0.650 0.889 -1.623
C 0.366 0.370 -0.335
O 0.789 -1.044 -0.173
C 0.050 -2.029 -0.679
F 0.812 -3.100 -0.834
F -0.974 -2.380 0.115
F -0.494 -1.735 -1.875
C -1.067 0.575 0.131
C -0.932 0.466 1.643
O 0.387 0.924 1.957
C 1.139 1.079 0.767
H 1.629 0.790 -1.852
H 0.105 0.436 -2.341
H -1.779 -0.127 -0.293
H -1.350 1.584 -0.164
H -1.037 -0.566 1.978
H -1.652 1.087 2.171
H 1.230 2.135 0.503
H 2.128 0.644 0.904

19
N[C@]1(OC(F)(F)F)CCOC1 conformer 3, 2.7 kJ/mol
N 1.338 0.142 0.918
C 0.193 0.183 0.079
O 0.460 0.776 -1.240
C 1.036 0.044 -2.193
F 1.643 0.854 -3.047
F 0.156 -0.685 -2.891
F 1.949 -0.824 -1.723
C -0.895 1.032 0.712
C -1.464 0.062 1.731
O -1.357 -1.235 1.135
C -0.488 -1.186 0.015
H 2.039 -0.501 0.583
H 1.750 1.058 1.030
H -1.629 1.287 -0.049
H -0.501 1.944 1.155
H -0.884 0.081 2.654
H -2.511 0.248 1.958
H -1.064 -1.277 -0.906
H 0.228 -2.004 0.078

19
N[C@]1(OC(F)(F)F)CCOC1 conformer 4, 5.6 kJ/mol
N -1.672 -0.349 0.805
C -0.468 0.111 0.205
O -0.834 1.189 -0.727
C -0.082 1.485 -1.786
F 1.219 1.636 -1.497
F -0.520 2.625 -2.300
F -0.151 0.556 -2.750
C 0.292 -1.072 -0.387
C 0.977 -1.592 0.865
O 1.408 -0.419 1.553
C 0.491 0.632 1.285
H -2.127 0.389 1.324
H -2.316 -0.693 0.105
H 1.041 -0.747 -1.102
H -0.376 -1.790 -0.857
H 1.858 -2.193 0.657
H 0.281 -2.162 1.483
H 1.042 1.502 0.936
H -0.065 0.892 2.189

CC(=O)[C@H]1CSCC[C@H]1OC(F)(F)F:

| conformer | shape | relative energy (kJ/mol) |
| --- | --- | --- |
| 1 | C1-C2-C4-C5 178°; C8-C9-O10-C11 -93°; C9-O10-C11-F12 58°; C2 on C4 equatorial; O10 on C9 axial | 0.0 |
| 2 | C1-C2-C4-C5 25°; C8-C9-O10-C11 -90°; C9-O10-C11-F12 65°; C2 on C4 equatorial; O10 on C9 axial | 2.7 |
| 3 | C1-C2-C4-C5 -14°; C8-C9-O10-C11 -72°; C9-O10-C11-F12 -164°; C2 on C4 equatorial; O10 on C9 axial | 2.9 |
| 4 | C1-C2-C4-C5 14°; C8-C9-O10-C11 -157°; C9-O10-C11-F12 -75°; C2 on C4 equatorial; O10 on C9 axial | 8.0 |
| 5 | C1-C2-C4-C5 55°; C8-C9-O10-C11 -172°; C9-O10-C11-F12 43°; C2 on C4 axial; O10 on C9 equatorial | 11.6 |